A relaxed molecule, calculated positions (Å). Atoms in the order of the SMILES, hydrogens last

## C=C(C#N)/C=C/c1ccccc1

Bonds of each atom but hydrogen, with their lengths:
C1: C2 1.344, H13 1.079, H14 1.080
C2: C1 1.344, C3 1.440, C5 1.456
C3: C2 1.440, N4 1.158
N4: C3 1.158
C5: C2 1.456, C6 1.344, H15 1.082
C6: C5 1.344, C7 1.463, H16 1.084
C7: C6 1.463, C8 1.400, C12 1.399
C8: C7 1.400, C9 1.386, H17 1.081
C9: C8 1.386, C10 1.393, H18 1.081
C10: C9 1.393, C11 1.389, H19 1.081
C11: C10 1.389, C12 1.390, H20 1.081
C12: C7 1.399, C11 1.390, H21 1.083

Double bonds: C1=C2, C5=C6
Triple bond: C3#N4
Aromatic bonds: C7:C8, C7:C12, C8:C9, C9:C10, C10:C11, C11:C12

Angles: C1–C2–C3 119°, C1–C2–C5 123°, C3–C2–C5 118°, C2–C3–N4 178°, C2–C5–C6 124°, C5–C6–C7 126°, C6–C7–C8 123°, C6–C7–C12 118°, C8–C7–C12 118°, C7–C8–C9 121°, C8–C9–C10 120°, C9–C10–C11 120°, C10–C11–C12 120°, C7–C12–C11 121°

atom x y z
C1 -3.063 0.366 -2.696
C2 -2.613 0.079 -1.462
C3 -3.556 -0.331 -0.454
N4 -4.289 -0.663 0.379
C5 -1.210 0.160 -1.081
C6 -0.752 -0.137 0.147
C7 0.642 -0.079 0.587
C8 1.690 0.346 -0.238
C9 2.993 0.375 0.233
C10 3.279 -0.020 1.538
C11 2.249 -0.440 2.370
C12 0.943 -0.470 1.896
H13 -4.111 0.293 -2.943
H14 -2.372 0.674 -3.467
H15 -0.539 0.478 -1.868
H16 -1.466 -0.456 0.898
H17 1.489 0.658 -1.253
H18 3.790 0.707 -0.417
H19 4.297 0.004 1.901
H20 2.460 -0.748 3.384
H21 0.140 -0.798 2.544